A relaxed molecule: calculated positions (Å); atoms in the order of the SMILES, hydrogens last

{"atoms": ["N", "C", "C", "C", "Br", "C", "C", "Br", "H", "H", "H", "H", "H", "H", "H"],
 "positions": [[-1.085, 1.143, 2.918], [-1.37, 0.782, 1.857], [-1.699, 0.35, 0.499], [-0.571, -0.436, -0.16], [-0.372, -2.156, 0.742], [0.746, 0.315, -0.163], [1.855, -0.366, -0.931], [1.424, -0.514, -2.825], [-1.9, 1.238, -0.103], [-2.608, -0.248, 0.528], [-0.869, -0.693, -1.172], [1.08, 0.457, 0.868], [0.565, 1.304, -0.589], [2.775, 0.204, -0.886], [2.028, -1.38, -0.586]]}

Bonds of each atom but hydrogen, with their lengths:
N1: C2 1.156
C2: N1 1.156, C3 1.463
C3: C2 1.463, C4 1.525, H9 1.091, H10 1.088
C4: C3 1.525, Br5 1.952, C6 1.516, H11 1.086
Br5: C4 1.952
C6: C4 1.516, C7 1.511, H12 1.093, H13 1.092
C7: C6 1.511, Br8 1.948, H14 1.083, H15 1.085
Br8: C7 1.948

Triple bond: N1#C2

C4 [C@H]: H11, Br5, C6 anticlockwise seen from C3

SMILES: N#CC[C@H](Br)CCBr